# Conformers, computed (isolated molecules, atoms numbered as in the SMILES, hydrogens last, from a machine-learned potential, ±0.4 kJ/mol)

## CC(C)(C)/C=C/C=C\Cc1ccccc1

conformer: shape | ΔE (kJ/mol)
1: C1-C2-C5-C6 0°; C5-C6-C7-C8 -178°; C7-C8-C9-C10 107°; C8-C9-C10-C11 125° | 0.0
2: C1-C2-C5-C6 4°; C5-C6-C7-C8 -179°; C7-C8-C9-C10 -109°; C8-C9-C10-C11 57° | 0.1
3: C1-C2-C5-C6 119°; C5-C6-C7-C8 179°; C7-C8-C9-C10 104°; C8-C9-C10-C11 132° | 0.2
4: C1-C2-C5-C6 -120°; C5-C6-C7-C8 -179°; C7-C8-C9-C10 -116°; C8-C9-C10-C11 77° | 0.9

## CC(C)(C)/C=C\C=C/Cc1ccccc1

1: C1-C2-C5-C6 61°; C5-C6-C7-C8 -179°; C7-C8-C9-C10 -107°; C8-C9-C10-C11 55° | 0.0
2: C1-C2-C5-C6 -178°; C5-C6-C7-C8 176°; C7-C8-C9-C10 110°; C8-C9-C10-C11 124° | 0.1
3: C1-C2-C5-C6 -178°; C5-C6-C7-C8 175°; C7-C8-C9-C10 -103°; C8-C9-C10-C11 59° | 0.1
4: C1-C2-C5-C6 -178°; C5-C6-C7-C8 178°; C7-C8-C9-C10 116°; C8-C9-C10-C11 -74° | 0.7
5: C1-C2-C5-C6 3°; C5-C6-C7-C8 -179°; C7-C8-C9-C10 -109°; C8-C9-C10-C11 52° | 2.5

## CC(C)(C)/C=C\C=C\Cc1ccccc1

1: C1-C2-C5-C6 -62°; C5-C6-C7-C8 180°; C7-C8-C9-C10 0°; C8-C9-C10-C11 -88° | 0.0
2: C1-C2-C5-C6 62°; C5-C6-C7-C8 178°; C7-C8-C9-C10 116°; C8-C9-C10-C11 130° | 3.5
3: C1-C2-C5-C6 62°; C5-C6-C7-C8 179°; C7-C8-C9-C10 -121°; C8-C9-C10-C11 64° | 3.6
4: C1-C2-C5-C6 0°; C5-C6-C7-C8 180°; C7-C8-C9-C10 118°; C8-C9-C10-C11 137° | 5.5